Geometry (calculated, isolated molecules, Å, at the energy minimum)

4
CHClO
C -0.15 -0.10 -0.04
Cl 1.30 0.80 0.42
O -0.72 -0.83 0.69
H -0.43 0.13 -1.07

Structure: O=CCl

22
C6H14N2
C 0.16 1.91 0.35
H -0.31 -3.03 -1.59
C -0.59 2.77 1.05
H 0.88 -1.95 -2.33
C -1.15 -0.57 -1.25
H -0.82 3.73 0.62
H -0.97 2.55 2.04
H -0.95 0.02 2.04
H 0.50 2.18 -0.64
H -0.83 -0.12 -2.20
C 0.47 -2.31 -1.37
H 0.61 -0.78 2.24
N -0.06 -1.24 -0.56
C 0.13 0.17 2.03
C 1.00 -0.30 -0.21
H 1.37 0.24 -1.09
H -1.57 0.21 -0.62
H 1.82 -0.90 0.19
H 0.39 0.88 2.82
N 0.60 0.67 0.76
H -1.94 -1.30 -1.46
H 1.27 -2.82 -0.83

Structure: C=CN(C)CN(C)C

24
C8H13NOS
H 0.06 -3.06 0.91
C -1.54 0.94 -0.82
H 1.63 -3.23 0.12
C -0.50 1.53 -1.47
H 1.55 -2.78 1.84
C -1.95 3.09 -0.85
C 0.24 -0.46 1.36
H -0.17 3.71 -1.91
C 2.37 -0.73 0.34
N 1.02 -1.27 0.44
C 1.07 -2.66 0.85
H 0.35 1.01 -1.87
H 2.33 0.31 0.00
S -1.53 -0.82 1.30
H -1.20 -1.12 -1.05
C -1.83 -0.46 -0.45
H -2.87 -0.70 -0.63
C -0.77 2.93 -1.48
H -2.56 3.95 -0.62
H 2.90 -0.76 1.30
H 0.38 0.59 1.10
H 2.94 -1.31 -0.38
H 0.52 -0.60 2.41
O -2.44 1.89 -0.44

Structure: CN(C)CSCc1ccco1

18
C6H10O2
H 1.62 0.96 0.56
H -1.24 -2.40 0.20
H 0.25 2.06 0.67
H -1.16 0.51 -0.58
H 0.69 -0.34 -1.83
H -1.70 -2.20 1.90
C -1.55 -1.68 0.96
C -0.22 0.14 -0.18
H 1.65 2.76 -3.27
H -2.49 -1.23 0.64
C -0.48 -0.61 1.13
C 1.11 1.92 -1.24
H 1.10 -1.67 0.90
O 0.73 -1.16 1.62
O 0.35 -0.82 -1.07
C 0.73 1.31 0.04
H -0.80 0.12 1.87
C 1.39 2.35 -2.33

Structure: C#CC[C@@H](O)[C@@H](C)O

18
C6H10O2
O -1.25 0.45 1.24
O 0.09 2.13 -0.42
C 0.63 -2.18 2.64
C 0.76 -1.48 1.68
H 0.02 1.37 -2.95
H 1.28 -1.11 -0.32
H -0.32 2.32 0.43
H -0.29 -0.34 -2.61
C 0.82 -0.59 0.52
H -1.61 1.21 -1.14
H -1.15 -0.97 -0.26
C -0.56 0.98 -0.93
H 1.44 0.28 0.75
H 1.20 0.43 -2.03
H -1.14 -0.15 1.99
C -0.58 -0.12 0.13
H 0.54 -2.82 3.49
C 0.13 0.58 -2.21

Structure: C#CC[C@@H](O)[C@H](C)O

27
C8H17NO
H 0.12 -2.66 0.84
C 1.52 1.48 -0.46
H 1.08 -1.68 2.90
H 2.00 -0.89 0.74
H -1.32 1.41 -3.27
H -0.28 0.17 -3.13
C 0.46 -1.07 2.24
C -1.35 0.53 -1.42
H -1.13 -2.52 2.06
H -1.95 -0.43 1.02
O 0.95 2.60 -1.11
H -2.20 -0.11 -1.65
H -1.73 1.42 -0.91
H -0.13 -0.41 2.88
C -0.42 -0.23 -0.47
C 1.34 -0.23 1.32
H -0.07 1.34 0.94
H 0.19 -0.92 -1.08
N -0.66 0.97 -2.64
H -1.93 -1.73 -0.15
H 2.03 0.83 -1.18
H 2.00 0.41 1.92
C 0.54 0.64 0.36
C -1.29 -1.09 0.45
H 0.43 2.23 -1.85
H 2.28 1.87 0.22
C -0.47 -1.94 1.42

Structure: NC[C@@H]1CCCC[C@H]1CO